Reaction thermochemistry, computed (isolated molecules, 298.15 K, machine-learned potential, ±0.9 kcal/mol)

reaction: heat of reaction (kcal/mol) | ΔG (kcal/mol)
- O=[N+]([O-])c1ccc2ccc(S)nc2c1 + nitric acid, O[N+](=O)[O-] -> O=[N+]([O-])c1ccc2ccc(S)nc2c1[N+](=O)[O-] + water, O: -17.3 | -15.6
- O=[N+]([O-])c1ccc2ccc(S)nc2c1 + 3 hydrogen, [H][H] -> Nc1ccc2ccc(S)nc2c1 + 2 water, O: -111.3 | -108.1
- O=[N+]([O-])c1ccc2ccccc2n1 + 3 hydrogen, [H][H] -> Nc1ccc2ccccc2n1 + 2 water, O: -118.3 | -114.9
- O=[N+]([O-])c1ccc2ccccc2n1 + nitric acid, O[N+](=O)[O-] -> O=[N+]([O-])c1ccc2c([N+](=O)[O-])cccc2n1 + water, O: -25.1 | -23.7
- OCc1ccc2ccc(Br)nc2c1 + nitric acid, O[N+](=O)[O-] -> O=[N+]([O-])c1cc2ccc(Br)nc2cc1CO + water, O: -27.8 | -25.5
- OCc1ccc2ccc(Br)nc2c1 + chlorine, ClCl -> OCc1cc(Cl)c2ccc(Br)nc2c1 + hydrogen chloride, Cl: -28.9 | -28.4
- OCc1ccc2ccc(C(F)(F)F)cc2n1 + chlorine, ClCl -> OCc1ccc2ccc(C(F)(F)F)c(Cl)c2n1 + hydrogen chloride, Cl: -23.9 | -23.1
- OCc1ccc2ccc(C(F)(F)F)cc2n1 + nitric acid, O[N+](=O)[O-] -> O=[N+]([O-])c1cc(CO)nc2cc(C(F)(F)F)ccc12 + water, O: -23.6 | -22.3
- OCc1ccc2ccc(C3CC3)cc2n1 + chlorine, ClCl -> OCc1ccc2ccc(C3CC3Cl)cc2n1 + hydrogen chloride, Cl: -28.0 | -27.4
- OCc1ccc2ccc(C3CC3)cc2n1 -> O=Cc1ccc2ccc(C3CC3)cc2n1 + hydrogen, [H][H]: 17.9 | 9.3
- OCc1ccc2ccc(F)nc2c1 + nitric acid, O[N+](=O)[O-] -> O=[N+]([O-])c1cc(CO)cc2nc(F)ccc12 + water, O: -26.1 | -24.7
- OCc1ccc2ccc(F)nc2c1 -> O=Cc1ccc2ccc(F)nc2c1 + hydrogen, [H][H]: 14.4 | 6.1
- OCc1ccc2ccc(S)nc2c1 + chlorine, ClCl -> OCc1cc2nc(S)ccc2cc1Cl + hydrogen chloride, Cl: -28.8 | -28.1
- OCc1ccc2ccc(S)nc2c1 + methane, C -> methanol, CO + Cc1ccc2ccc(S)nc2c1: 4.6 | 2.3
- Oc1ccc2ccc(-c3ccccc3)nc2c1 + chlorine, ClCl -> Oc1cc(Cl)c2ccc(-c3ccccc3)nc2c1 + hydrogen chloride, Cl: -28.9 | -28.2
- Oc1ccc2ccc(-c3ccccc3)nc2c1 + nitric acid, O[N+](=O)[O-] -> O=[N+]([O-])c1ccc(-c2ccc3ccc(O)cc3n2)cc1 + water, O: -30.7 | -29.2